**Conformers (computed, gas phase, atoms numbered as in the SMILES, hydrogens last, ±0.1 kcal/mol)**

**O=C1CC[C@@H](O)N1**

{"conformer": "1", "shape": "C4-C5-O6-H13 176°", "relative_energy_kcal_per_mol": 0.00}
{"conformer": "2", "shape": "C4-C5-O6-H13 -77°", "relative_energy_kcal_per_mol": 0.46}
{"conformer": "3", "shape": "C4-C5-O6-H13 -93°", "relative_energy_kcal_per_mol": 2.10}

**O=C1CC[C@@H](OC(F)(F)F)N1**

{"conformer": "1", "shape": "C4-C5-O6-C7 -101°; C5-O6-C7-F8 177°", "relative_energy_kcal_per_mol": 0.00}
{"conformer": "2", "shape": "C4-C5-O6-C7 78°; C5-O6-C7-F8 75°", "relative_energy_kcal_per_mol": 2.24}
{"conformer": "3", "shape": "C4-C5-O6-C7 53°; C5-O6-C7-F8 -68°", "relative_energy_kcal_per_mol": 2.53}

**O=C1CC[C@@H]([SiH3])N1**

{"conformer": "1", "shape": "differs in other angles", "relative_energy_kcal_per_mol": 0.00}
{"conformer": "2", "shape": "differs in other angles", "relative_energy_kcal_per_mol": 0.69}

**O=C1CC[C@@H](c2ccc([N+](=O)[O-])cc2)N1**

{"conformer": "1", "shape": "C4-C5-C6-C7 75°; C8-C9-N10-O11 -1°", "relative_energy_kcal_per_mol": 0.00}
{"conformer": "2", "shape": "C4-C5-C6-C7 92°; C8-C9-N10-O11 -1°", "relative_energy_kcal_per_mol": 0.15}
{"conformer": "3", "shape": "C4-C5-C6-C7 179°; C8-C9-N10-O11 180°", "relative_energy_kcal_per_mol": 2.96}